Deprotonation enthalpies (calculated, gas phase, 298.15 K, machine-learned potential, ±2 kJ/mol):

**CC(CO)CCO**

ion formed    atom  deprotonation enthalpy (kJ/mol)
CC(C[O-])CCO  O     1490
CC(CO)CC[O-]  O     1490

**NCC(CC(F)(F)F)c1ccc(Cl)cc1**

ion formed                      atom  deprotonation enthalpy (kJ/mol)
[NH-]CC(CC(F)(F)F)c1ccc(Cl)cc1  N     1585

**C#CCc1cncs1**

ion formed      atom  deprotonation enthalpy (kJ/mol)
[C-]#CCc1cncs1  C     1555

**CC(C)(C)c1cccc2ccc(CN)cc12**

ion formed                      atom  deprotonation enthalpy (kJ/mol)
CC(C)(C)c1cccc2ccc(C[NH-])cc12  N     1617